# Enthalpies of isomers, computed (gas phase, 298.15 K)

## C7H6N2O2 (±0.02 eV)

isomer: ΔH relative to the lowest isomer listed (eV)
C=Cc1cnc(C(=O)O)cn1: 0.051
N#Cc1cc(O)nc(CO)c1: 0.000
CC(=O)c1cnc(C=O)cn1: 0.445
C=Cc1ncccc1[N+](=O)[O-]: 3.290
CC(=O)c1cnc(C=O)nc1: 0.470

## C4H10FNO2 (±0.008 eV)

NCC[C@@H](O)[C@H](O)F: 0.102
NCC[C@@H](O)[C@@H](O)F: 0.000

## C6H12ClNOS (±0.009 eV)

CCN(O)[C@@H]1SCC[C@H]1Cl: 0.000
CCN(O)[C@@H]1SCC[C@@H]1Cl: 0.125

## C7H6FNO3 (±0.01 eV)

O=C(CF)O/N=C\c1ccco1: 0.000
O=C(CF)O/N=C/c1ccco1: 0.055

## C6H13NS (±0.008 eV)

CS[C@@H]1N[C@H]1C(C)C: 0.000
CS[C@@H]1N[C@@H]1C(C)C: 0.076

## C5H10O3SSi (±0.009 eV)

C[S@@](=O)/C(O)=C/C(=O)C[SiH3]: 0.000
C[S@@](=O)/C(O)=C\C(=O)C[SiH3]: 0.025